Computed positions (Å), relaxed molecules. Atoms in the order of the SMILES, hydrogens last

CSc1ccnc(C(N)=O)n1

atom	x (Å)	y (Å)	z (Å)
C1	1.403	-0.199	2.891
S2	-0.395	-0.138	2.892
C3	-0.710	-0.041	1.180
C4	-2.039	0.009	0.735
C5	-2.229	0.086	-0.626
N6	-1.208	0.112	-1.497
C7	0.007	0.059	-0.962
C8	1.186	0.088	-1.921
N9	0.814	0.133	-3.219
O10	2.334	0.069	-1.532
N11	0.312	-0.016	0.332
H12	1.692	-0.266	3.938
H13	1.812	0.699	2.441
H14	1.749	-1.070	2.345
H15	-2.870	-0.011	1.425
H16	-3.223	0.130	-1.050
H17	1.527	0.181	-3.921
H18	-0.161	0.177	-3.452

Bonds of each atom but hydrogen, with their lengths:
C1: S2 1.799, H12 1.088, H13 1.085, H14 1.085
S2: C1 1.799, C3 1.743
C3: S2 1.743, C4 1.402, N11 1.328
C4: C3 1.402, C5 1.376, H15 1.080
C5: C4 1.376, N6 1.342, H16 1.082
N6: C5 1.342, C7 1.329
C7: N6 1.329, C8 1.520, N11 1.332
C8: C7 1.520, N9 1.351, O10 1.212
N9: C8 1.351, H17 1.002, H18 1.003
O10: C8 1.212
N11: C3 1.328, C7 1.332

Angles: C1–S2–C3 100°, S2–C3–C4 119°, S2–C3–N11 119°, C4–C3–N11 122°, C3–C4–C5 117°, C4–C5–N6 123°, C5–N6–C7 116°, N6–C7–C8 117°, N6–C7–N11 127°, C8–C7–N11 116°, C7–C8–N9 113°, C7–C8–O10 122°, N9–C8–O10 125°, C3–N11–C7 116°

O=C=C(CCl)CCO

atom	x (Å)	y (Å)	z (Å)
O1	-3.120	0.857	0.612
C2	-1.995	0.749	0.344
C3	-0.713	0.641	0.057
C4	-0.262	1.103	-1.281
Cl5	-0.216	-0.221	-2.535
C6	0.225	0.060	1.094
C7	0.852	-1.278	0.723
O8	1.843	-1.157	-0.280
H9	-0.917	1.854	-1.706
H10	0.754	1.481	-1.235
H11	-0.319	-0.061	2.033
H12	1.032	0.773	1.281
H13	0.076	-1.988	0.427
H14	1.358	-1.679	1.601
H15	1.405	-1.136	-1.135

Bonds of each atom but hydrogen, with their lengths:
O1: C2 1.162
C2: O1 1.162, C3 1.318
C3: C2 1.318, C4 1.486, C6 1.514
C4: C3 1.486, Cl5 1.824, H9 1.083, H10 1.085
Cl5: C4 1.824
C6: C3 1.514, C7 1.523, H11 1.092, H12 1.093
C7: C6 1.523, O8 1.415, H13 1.093, H14 1.090
O8: C7 1.415, H15 0.961

Angles: O1–C2–C3 179°, C2–C3–C4 118°, C2–C3–C6 119°, C4–C3–C6 123°, C3–C4–Cl5 114°, C3–C6–C7 115°, C6–C7–O8 113°

CC(=O)N[C@@H](O)/C=C/C(=O)[C@H]1CO1

atom	x (Å)	y (Å)	z (Å)
C1	4.082	-1.564	-0.949
C2	2.880	-0.821	-1.463
O3	2.664	-0.664	-2.655
N4	2.024	-0.326	-0.524
C5	0.781	0.272	-0.974
O6	-0.034	-0.642	-1.654
C7	0.060	0.824	0.210
C8	-1.180	0.478	0.556
C9	-1.805	1.086	1.757
O10	-1.223	1.855	2.496
C11	-3.232	0.739	2.038
C12	-4.211	0.746	0.943
O13	-3.729	-0.477	1.480
H14	4.961	-1.209	-1.479
H15	3.958	-2.621	-1.176
H16	4.226	-1.441	0.122
H17	2.086	-0.666	0.420
H18	1.060	1.088	-1.647
H19	0.453	-0.872	-2.454
H20	0.599	1.545	0.814
H21	-1.740	-0.244	-0.019
H22	-3.561	0.965	3.045
H23	-3.877	0.969	-0.063
H24	-5.242	0.980	1.174

Bonds of each atom but hydrogen, with their lengths:
C1: C2 1.504, H14 1.086, H15 1.088, H16 1.088
C2: C1 1.504, O3 1.222, N4 1.364
O3: C2 1.222
N4: C2 1.364, C5 1.451, H17 1.005
C5: N4 1.451, O6 1.401, C7 1.492, H18 1.094
O6: C5 1.401, H19 0.964
C7: C5 1.492, C8 1.333, H20 1.084
C8: C7 1.333, C9 1.484, H21 1.080
C9: C8 1.484, O10 1.215, C11 1.495
O10: C9 1.215
C11: C9 1.495, C12 1.469, O13 1.427, H22 1.083
C12: C11 1.469, O13 1.420, H23 1.083, H24 1.082
O13: C11 1.427, C12 1.420

Angles: C1–C2–O3 123°, C1–C2–N4 116°, O3–C2–N4 121°, C2–N4–C5 118°, N4–C5–O6 112°, N4–C5–C7 109°, O6–C5–C7 110°, C5–C7–C8 124°, C7–C8–C9 120°, C8–C9–O10 123°, C8–C9–C11 117°, O10–C9–C11 119°, C9–C11–C12 120°, C9–C11–O13 117°, C12–C11–O13 59°, C11–C12–O13 59°, C11–O13–C12 62°

C5 [C@@H]: H18, O6, C7 clockwise seen from N4
C7=C8 E: C5 and C9 on opposite sides

C=C/N=C/C=C/Cl

atom	x (Å)	y (Å)	z (Å)
C1	-2.180	-2.148	-0.035
C2	-1.615	-0.943	0.055
N3	-0.234	-0.785	-0.079
C4	0.220	0.410	0.025
C5	1.638	0.681	-0.093
C6	2.106	1.927	0.017
Cl7	3.773	2.312	-0.110
H8	-1.569	-3.021	-0.216
H9	-3.246	-2.268	0.071
H10	-2.215	-0.052	0.238
H11	-0.444	1.264	0.204
H12	2.297	-0.158	-0.270
H13	1.470	2.783	0.193

Bonds of each atom but hydrogen, with their lengths:
C1: C2 1.334, H8 1.081, H9 1.078
C2: C1 1.334, N3 1.396, H10 1.090
N3: C2 1.396, C4 1.283
C4: N3 1.283, C5 1.448, H11 1.096
C5: C4 1.448, C6 1.336, H12 1.081
C6: C5 1.336, Cl7 1.716, H13 1.081
Cl7: C6 1.716

Angles: C1–C2–N3 121°, C2–N3–C4 117°, N3–C4–C5 121°, C4–C5–C6 121°, C5–C6–Cl7 123°

N3=C4 E: C2 and C5 on opposite sides
C5=C6 E: C4 and Cl7 on opposite sides